# Conformers, computed (isolated molecules, atoms numbered as in the SMILES, hydrogens last, from a machine-learned potential, ±0.004 eV)

## O=C(Oc1cnc(O)c(N(O)CCO)c1)[C@@H]1NCOCC[C@@H]1NO

conformer  shape                                                                                                                             ΔE (eV)
1          O1-C2-O3-C4 9°; C2-O3-C4-C5 73°; N6-C7-O8-H26 -2°; C7-C9-N10-O11 -168°; C9-N10-O11-H27 112°                                       0.000
2          O1-C2-O3-C4 7°; C2-O3-C4-C5 -117°; N6-C7-O8-H26 0°; C7-C9-N10-O11 -169°; C9-N10-O11-H27 119°                                      0.009
3          O1-C2-O3-C4 4°; C2-O3-C4-C5 60°; N6-C7-O8-H26 -1°; C7-C9-N10-O11 -173°; C9-N10-O11-H27 114°                                       0.192
4          O1-C2-O3-C4 -5°; C2-O3-C4-C5 -131°; N6-C7-O8-H26 -1°; C7-C9-N10-O11 -167°; C9-N10-O11-H27 115°                                    0.201
5          O1-C2-O3-C4 -3°; C2-O3-C4-C5 122°; N6-C7-O8-H26 -175°; C7-C9-N10-O11 142°; C9-N10-O11-H27 -111°; hydrogen bond O8-H···O14 2.12 Å  0.322

## O=C(Oc1cnc(O)c(N(O)CCO)c1)[C@@H]1NCOCC[C@H]1NO

conformer  shape                                                                                                                            ΔE (eV)
1          O1-C2-O3-C4 1°; C2-O3-C4-C5 66°; N6-C7-O8-H26 -1°; C7-C9-N10-O11 -147°; C9-N10-O11-H27 113°                                      0.000
2          O1-C2-O3-C4 1°; C2-O3-C4-C5 113°; N6-C7-O8-H26 0°; C7-C9-N10-O11 -64°; C9-N10-O11-H27 85°                                        0.001
3          O1-C2-O3-C4 5°; C2-O3-C4-C5 -4°; N6-C7-O8-H26 -1°; C7-C9-N10-O11 -172°; C9-N10-O11-H27 119°; hydrogen bond O14-H···O11 2.05 Å    0.027
4          O1-C2-O3-C4 6°; C2-O3-C4-C5 123°; N6-C7-O8-H26 -175°; C7-C9-N10-O11 143°; C9-N10-O11-H27 -112°; hydrogen bond O8-H···O14 2.10 Å  0.077
5          O1-C2-O3-C4 3°; C2-O3-C4-C5 -99°; N6-C7-O8-H26 -1°; C7-C9-N10-O11 -169°; C9-N10-O11-H27 104°; hydrogen bond O14-H···O11 2.09 Å   0.122